Conformers, computed (isolated molecules, atoms numbered as in the SMILES, hydrogens last, ±0.4 kJ/mol)

CCO[C@@](Cl)(CC#N)Oc1ccc(B(O)OCC(=O)O)cc1

conformer: shape | ΔE (kJ/mol)
1: C1-C2-O3-C4 -168°; C2-O3-C4-Cl5 -179°; O3-C4-C6-C7 -49°; O3-C4-O9-C10 51°; C4-O9-C10-C11 4° | 0.00
2: C1-C2-O3-C4 -171°; C2-O3-C4-Cl5 70°; O3-C4-C6-C7 -168°; O3-C4-O9-C10 -164°; C4-O9-C10-C11 98° | 3.17
3: C1-C2-O3-C4 -166°; C2-O3-C4-Cl5 172°; O3-C4-C6-C7 -177°; O3-C4-O9-C10 56°; C4-O9-C10-C11 176°; hydrogen bond O15-H···O19 1.89 Å | 8.13
4: C1-C2-O3-C4 -174°; C2-O3-C4-Cl5 67°; O3-C4-C6-C7 -56°; O3-C4-O9-C10 -171°; C4-O9-C10-C11 96° | 11.61

OCC/C=C/[C@@H](O)c1ccncc1

1: H14-O1-C2-C3 49°; O1-C2-C3-C4 -64°; C2-C3-C4-C5 105°; C4-C5-C6-O7 -2°; C5-C6-O7-H22 177° | 0.00
2: H14-O1-C2-C3 48°; O1-C2-C3-C4 -65°; C2-C3-C4-C5 110°; C4-C5-C6-O7 122°; C5-C6-O7-H22 -56° | 0.39
3: H14-O1-C2-C3 52°; O1-C2-C3-C4 -64°; C2-C3-C4-C5 103°; C4-C5-C6-O7 120°; C5-C6-O7-H22 174° | 0.74
4: H14-O1-C2-C3 -178°; O1-C2-C3-C4 -62°; C2-C3-C4-C5 122°; C4-C5-C6-O7 116°; C5-C6-O7-H22 -44° | 2.68
5: H14-O1-C2-C3 -63°; O1-C2-C3-C4 -60°; C2-C3-C4-C5 119°; C4-C5-C6-O7 116°; C5-C6-O7-H22 -50° | 2.77

O=CC[C@@H](C[C@@H]1CO1)c1ccc([N+](=O)[O-])cc1

1: O1-C2-C3-C4 16°; C2-C3-C4-C5 85°; C3-C4-C5-C6 -55°; C4-C5-C6-C7 147°; C3-C4-C9-C10 -54° | 0.00
2: O1-C2-C3-C4 -8°; C2-C3-C4-C5 164°; C3-C4-C5-C6 -66°; C4-C5-C6-C7 152°; C3-C4-C9-C10 111° | 0.46
3: O1-C2-C3-C4 4°; C2-C3-C4-C5 70°; C3-C4-C5-C6 -179°; C4-C5-C6-C7 132°; C3-C4-C9-C10 130° | 3.04
4: O1-C2-C3-C4 6°; C2-C3-C4-C5 73°; C3-C4-C5-C6 -171°; C4-C5-C6-C7 -93°; C3-C4-C9-C10 123° | 3.67
5: O1-C2-C3-C4 -2°; C2-C3-C4-C5 -57°; C3-C4-C5-C6 -60°; C4-C5-C6-C7 145°; C3-C4-C9-C10 -88° | 4.19

O=CC[C@@H](C[C@H]1CO1)c1ccc([N+](=O)[O-])cc1

1: O1-C2-C3-C4 7°; C2-C3-C4-C5 67°; C3-C4-C5-C6 60°; C4-C5-C6-C7 -145°; C3-C4-C9-C10 147° | 0.00
2: O1-C2-C3-C4 9°; C2-C3-C4-C5 68°; C3-C4-C5-C6 61°; C4-C5-C6-C7 -147°; C3-C4-C9-C10 154° | 0.12
3: O1-C2-C3-C4 -6°; C2-C3-C4-C5 167°; C3-C4-C5-C6 67°; C4-C5-C6-C7 -141°; C3-C4-C9-C10 -44° | 3.10
4: O1-C2-C3-C4 -12°; C2-C3-C4-C5 162°; C3-C4-C5-C6 178°; C4-C5-C6-C7 -160°; C3-C4-C9-C10 106° | 6.45
5: O1-C2-C3-C4 128°; C2-C3-C4-C5 175°; C3-C4-C5-C6 64°; C4-C5-C6-C7 -148°; C3-C4-C9-C10 -26° | 8.07

O=CC/C=N/CC=O

1: O1-C2-C3-C4 1°; C2-C3-C4-N5 123°; C4-N5-C6-C7 -130°; N5-C6-C7-O8 149° | 0.00
2: O1-C2-C3-C4 0°; C2-C3-C4-N5 -129°; C4-N5-C6-C7 76°; N5-C6-C7-O8 -17° | 2.98
3: O1-C2-C3-C4 116°; C2-C3-C4-N5 94°; C4-N5-C6-C7 -128°; N5-C6-C7-O8 149° | 3.20
4: O1-C2-C3-C4 123°; C2-C3-C4-N5 99°; C4-N5-C6-C7 82°; N5-C6-C7-O8 -18° | 4.62
5: O1-C2-C3-C4 -133°; C2-C3-C4-N5 122°; C4-N5-C6-C7 126°; N5-C6-C7-O8 -151° | 6.78

O=CC/C=N\CC=O

1: O1-C2-C3-C4 -5°; C2-C3-C4-N5 146°; C4-N5-C6-C7 71°; N5-C6-C7-O8 -18° | 0.00
2: O1-C2-C3-C4 -108°; C2-C3-C4-N5 84°; C4-N5-C6-C7 79°; N5-C6-C7-O8 -18° | 0.50
3: O1-C2-C3-C4 -2°; C2-C3-C4-N5 177°; C4-N5-C6-C7 173°; N5-C6-C7-O8 -166° | 0.52
4: O1-C2-C3-C4 -9°; C2-C3-C4-N5 100°; C4-N5-C6-C7 76°; N5-C6-C7-O8 -20° | 2.53
5: O1-C2-C3-C4 3°; C2-C3-C4-N5 -103°; C4-N5-C6-C7 72°; N5-C6-C7-O8 -126° | 3.71